Conformers (computed, isolated molecules, atoms numbered as in the SMILES, hydrogens last, from a machine-learned potential, ±0.004 eV):

**CC(=O)NC1CCN(/C=C/[C@H]2CC[C@@H]3CSCC[C@@H]3O2)CC1**

| conformer | shape | ΔE (eV) |
| --- | --- | --- |
| 1 | C1-C2-N4-C5 177°; C2-N4-C5-C6 157°; C7-N8-C9-C10 -142°; C9-C10-C11-C12 -139° | 0.000 |
| 2 | C1-C2-N4-C5 177°; C2-N4-C5-C6 160°; C7-N8-C9-C10 -142°; C9-C10-C11-C12 -126° | 0.026 |
| 3 | C1-C2-N4-C5 -178°; C2-N4-C5-C6 80°; C7-N8-C9-C10 149°; C9-C10-C11-C12 -110° | 0.073 |
| 4 | C1-C2-N4-C5 -179°; C2-N4-C5-C6 74°; C7-N8-C9-C10 11°; C9-C10-C11-C12 -113°; C10 on C11 equatorial; C15 on C14 equatorial; C18 on C19 axial; C13 on C14 axial; O20 on C19 equatorial | 0.087 |
| 5 | C1-C2-N4-C5 -178°; C2-N4-C5-C6 -63°; C7-N8-C9-C10 8°; C9-C10-C11-C12 -132° | 0.092 |

**COBCS(C)(=O)=O**

| conformer | shape | ΔE (eV) |
| --- | --- | --- |
| 1 | C1-O2-B3-C4 177°; O2-B3-C4-S5 -77°; B3-C4-S5-C6 77° | 0.000 |
| 2 | C1-O2-B3-C4 179°; O2-B3-C4-S5 137°; B3-C4-S5-C6 -172° | 0.006 |
| 3 | C1-O2-B3-C4 178°; O2-B3-C4-S5 -123°; B3-C4-S5-C6 -75° | 0.011 |

**COc1cnnc(S(N)(=O)=O)c1**

| conformer | shape | ΔE (eV) |
| --- | --- | --- |
| 1 | C1-O2-C3-C4 -180°; N6-C7-S8-N9 -2°; C7-S8-N9-H17 -64° | 0.000 |
| 2 | C1-O2-C3-C4 1°; N6-C7-S8-N9 1°; C7-S8-N9-H17 -63° | 0.072 |
| 3 | C1-O2-C3-C4 -180°; N6-C7-S8-N9 -52°; C7-S8-N9-H17 97° | 0.077 |
| 4 | C1-O2-C3-C4 0°; N6-C7-S8-N9 54°; C7-S8-N9-H17 129° | 0.127 |
| 5 | C1-O2-C3-C4 -180°; N6-C7-S8-N9 180°; C7-S8-N9-H17 -118° | 0.229 |

**Nc1ccc(NC(=O)Nc2ccc(N)cc2)cc1**

| conformer | shape | ΔE (eV) |
| --- | --- | --- |
| 1 | H19-N1-C2-C3 -157°; C4-C5-N6-C7 -108°; C5-N6-C7-O8 171°; N6-C7-N9-C10 -179°; C7-N9-C10-C11 15° | 0.000 |
| 2 | H19-N1-C2-C3 25°; C4-C5-N6-C7 -104°; C5-N6-C7-O8 171°; N6-C7-N9-C10 -179°; C7-N9-C10-C11 -169° | 0.003 |
| 3 | H19-N1-C2-C3 30°; C4-C5-N6-C7 173°; C5-N6-C7-O8 -1°; N6-C7-N9-C10 11°; C7-N9-C10-C11 -81° | 0.004 |
| 4 | H19-N1-C2-C3 -156°; C4-C5-N6-C7 -62°; C5-N6-C7-O8 169°; N6-C7-N9-C10 -179°; C7-N9-C10-C11 175° | 0.007 |
| 5 | H19-N1-C2-C3 27°; C4-C5-N6-C7 -18°; C5-N6-C7-O8 2°; N6-C7-N9-C10 -176°; C7-N9-C10-C11 -16° | 0.077 |

**C[C@H](CN(C)C)OC(=O)CCC#N**

| conformer | shape | ΔE (eV) |
| --- | --- | --- |
| 1 | C1-C2-C3-N4 -177°; C2-C3-N4-C5 162°; C1-C2-O7-C8 -142°; C2-O7-C8-O9 12°; O7-C8-C10-C11 -172° | 0.000 |
| 2 | C1-C2-C3-N4 -177°; C2-C3-N4-C5 -74°; C1-C2-O7-C8 -141°; C2-O7-C8-O9 10°; O7-C8-C10-C11 -159° | 0.023 |
| 3 | C1-C2-C3-N4 59°; C2-C3-N4-C5 70°; C1-C2-O7-C8 -83°; C2-O7-C8-O9 -1°; O7-C8-C10-C11 -178° | 0.053 |
| 4 | C1-C2-C3-N4 73°; C2-C3-N4-C5 -157°; C1-C2-O7-C8 -155°; C2-O7-C8-O9 2°; O7-C8-C10-C11 155° | 0.056 |
| 5 | C1-C2-C3-N4 58°; C2-C3-N4-C5 -170°; C1-C2-O7-C8 -83°; C2-O7-C8-O9 -1°; O7-C8-C10-C11 -158° | 0.077 |

**O=Cc1cscc1C(F)(F)F**

| conformer | shape | ΔE (eV) |
| --- | --- | --- |
| 1 | O1-C2-C3-C4 0°; C6-C7-C8-F9 0° | 0.000 |
| 2 | O1-C2-C3-C4 180°; C6-C7-C8-F9 0° | 0.051 |